## Computed enthalpies of isomers of C13H19N3O (gas phase, 298.15 K, from a machine-learned potential, ±0.012 eV)

isomer: enthalpy above the lowest of these (eV)
CC(=O)N[C@@H]1CC[C@@H]2Cc3cn[nH]c3[C@@H]2CC1: 0.033
CC(=O)N[C@@H]1CC[C@H]2Cc3cn[nH]c3[C@@H]2CC1: 0.032
CC(=O)N[C@@H]1CC[C@H]2Cc3cn[nH]c3[C@H]2CC1: 0.000
CC(=O)N[C@@H]1CC[C@@H]2Cc3cn[nH]c3[C@H]2CC1: 0.035